Proton affinities of O=C(O)CNc1cccc(C2CC2)c1, calculated (isolated molecules, 298.15 K, machine-learned potential, ±0.6 kcal/mol):

ion formed: atom, proton affinity (kcal/mol)
O=C(O)C[NH2+]c1cccc(C2CC2)c1: N, 220.0